Conformers, computed (isolated molecules, atoms numbered as in the SMILES, hydrogens last, ±0.004 eV)

CS[C@@](N)(O)C[Si](C)(C)C:

conformer: shape | ΔE (eV)
1: C1-S2-C3-N4 -173°; S2-C3-N4-H14 178°; S2-C3-O5-H16 -52°; S2-C3-C6-Si7 -169°; C3-C6-Si7-C8 -43° | 0.000
2: C1-S2-C3-N4 -176°; S2-C3-N4-H14 -59°; S2-C3-O5-H16 -63°; S2-C3-C6-Si7 54°; C3-C6-Si7-C8 157° | 0.021
3: C1-S2-C3-N4 -62°; S2-C3-N4-H14 -52°; S2-C3-O5-H16 -81°; S2-C3-C6-Si7 -60°; C3-C6-Si7-C8 -36° | 0.023
4: C1-S2-C3-N4 -54°; S2-C3-N4-H14 -56°; S2-C3-O5-H16 46°; S2-C3-C6-Si7 175°; C3-C6-Si7-C8 46° | 0.024
5: C1-S2-C3-N4 -54°; S2-C3-N4-H14 -176°; S2-C3-O5-H16 52°; S2-C3-C6-Si7 79°; C3-C6-Si7-C8 76° | 0.041

CS[C@@](N)(O)Cc1ccc(C)cc1:

1: C1-S2-C3-N4 -173°; S2-C3-N4-H17 60°; S2-C3-O5-H19 -57°; S2-C3-C6-C7 171°; C3-C6-C7-C8 -98° | 0.000
2: C1-S2-C3-N4 50°; S2-C3-N4-H17 58°; S2-C3-O5-H19 -59°; S2-C3-C6-C7 175°; C3-C6-C7-C8 -98° | 0.009
3: C1-S2-C3-N4 -163°; S2-C3-N4-H17 59°; S2-C3-O5-H19 -54°; S2-C3-C6-C7 -57°; C3-C6-C7-C8 -76° | 0.024
4: C1-S2-C3-N4 -176°; S2-C3-N4-H17 -70°; S2-C3-O5-H19 -50°; S2-C3-C6-C7 67°; C3-C6-C7-C8 92° | 0.034
5: C1-S2-C3-N4 -67°; S2-C3-N4-H17 -173°; S2-C3-O5-H19 -78°; S2-C3-C6-C7 60°; C3-C6-C7-C8 85° | 0.042

CSC[C@@](N)(O)C(C)C:

1: C1-S2-C3-C4 99°; S2-C3-C4-N5 -64°; C3-C4-N5-H15 60°; C3-C4-O6-H17 -56°; C3-C4-C7-C8 -180° | 0.000
2: C1-S2-C3-C4 97°; S2-C3-C4-N5 -58°; C3-C4-N5-H15 176°; C3-C4-O6-H17 -58°; C3-C4-C7-C8 -59° | 0.019
3: C1-S2-C3-C4 85°; S2-C3-C4-N5 -70°; C3-C4-N5-H15 -63°; C3-C4-O6-H17 -52°; C3-C4-C7-C8 60° | 0.050
4: C1-S2-C3-C4 -158°; S2-C3-C4-N5 -64°; C3-C4-N5-H15 54°; C3-C4-O6-H17 -46°; C3-C4-C7-C8 -67° | 0.055
5: C1-S2-C3-C4 -166°; S2-C3-C4-N5 70°; C3-C4-N5-H15 -165°; C3-C4-O6-H17 -82°; C3-C4-C7-C8 -54° | 0.062

CSC[C@@](N)(O)P(C)C:

1: C1-S2-C3-C4 -83°; S2-C3-C4-N5 -49°; C3-C4-N5-H15 42°; C3-C4-O6-H17 -159°; C3-C4-P7-C8 -63° | 0.000
2: C1-S2-C3-C4 -92°; S2-C3-C4-N5 -168°; C3-C4-N5-H15 57°; C3-C4-O6-H17 52°; C3-C4-P7-C8 66° | 0.029
3: C1-S2-C3-C4 98°; S2-C3-C4-N5 -64°; C3-C4-N5-H15 178°; C3-C4-O6-H17 -57°; C3-C4-P7-C8 45° | 0.036
4: C1-S2-C3-C4 -161°; S2-C3-C4-N5 -65°; C3-C4-N5-H15 48°; C3-C4-O6-H17 -43°; C3-C4-P7-C8 71° | 0.094
5: C1-S2-C3-C4 100°; S2-C3-C4-N5 -50°; C3-C4-N5-H15 173°; C3-C4-O6-H17 65°; C3-C4-P7-C8 170° | 0.094

CSC[C@@](N)(O)SC:

1: C1-S2-C3-C4 -91°; S2-C3-C4-N5 -168°; C3-C4-N5-H14 -180°; C3-C4-O6-H16 48°; C3-C4-S7-C8 58° | 0.000
2: C1-S2-C3-C4 82°; S2-C3-C4-N5 -74°; C3-C4-N5-H14 -63°; C3-C4-O6-H16 -45°; C3-C4-S7-C8 -70° | 0.010
3: C1-S2-C3-C4 -83°; S2-C3-C4-N5 -53°; C3-C4-N5-H14 46°; C3-C4-O6-H16 -171°; C3-C4-S7-C8 -58° | 0.016
4: C1-S2-C3-C4 -84°; S2-C3-C4-N5 -52°; C3-C4-N5-H14 46°; C3-C4-O6-H16 -158°; C3-C4-S7-C8 -168° | 0.018
5: C1-S2-C3-C4 -91°; S2-C3-C4-N5 -164°; C3-C4-N5-H14 65°; C3-C4-O6-H16 46°; C3-C4-S7-C8 -176° | 0.056

CSC[C@@](N)(O)c1cccs1:

1: C1-S2-C3-C4 -87°; S2-C3-C4-N5 -172°; C3-C4-N5-H17 -176°; C3-C4-O6-H19 45°; C3-C4-C7-C8 -110° | 0.000
2: C1-S2-C3-C4 -85°; S2-C3-C4-N5 -170°; C3-C4-N5-H17 -175°; C3-C4-O6-H19 42°; C3-C4-C7-C8 63° | 0.016
3: C1-S2-C3-C4 97°; S2-C3-C4-N5 -63°; C3-C4-N5-H17 -180°; C3-C4-O6-H19 -52°; C3-C4-C7-C8 86° | 0.056
4: C1-S2-C3-C4 90°; S2-C3-C4-N5 62°; C3-C4-N5-H17 -50°; C3-C4-O6-H19 -75°; C3-C4-C7-C8 100° | 0.071
5: C1-S2-C3-C4 84°; S2-C3-C4-N5 -71°; C3-C4-N5-H17 -60°; C3-C4-O6-H19 -49°; C3-C4-C7-C8 88° | 0.104